# Calculated bond lengths and angles of O=C1CC[C@@H](O)C[C@@H]1Br (isolated molecules, atoms numbered as in the SMILES, hydrogens last)

bond: length (Å)
O1=C2: 1.209
C2-C3: 1.508
C3-C4: 1.531
C4-C5: 1.516
C5-O6: 1.419
C5-C7: 1.524
C7-C8: 1.519
C8-Br9: 1.961
C8-C2: 1.521

angle: value (degrees)
O1-C2-C3: 123.7
O1-C2-C8: 120.4
C3-C2-C8: 115.8
C2-C3-C4: 110.7
C3-C4-C5: 111.2
C4-C5-O6: 106.9
C4-C5-C7: 110.4
O6-C5-C7: 110.8
C5-C7-C8: 112.7
C7-C8-Br9: 110.8
C7-C8-C2: 111.9
Br9-C8-C2: 107.2